## Heats of reaction, computed (gas phase, 298.15 K, ±3 kJ/mol)

reaction: type | reaction enthalpy (kJ/mol)
CSC1CC(CCO)C1 ⇌ C=CC1CC(SC)C1 + water, O: loss of water | 35
CSC1CC(CCO)C1 ⇌ CSC1CC(CC=O)C1 + hydrogen, [H][H]: loss of hydrogen from the alcohol | 69
CSC1CC(CCO)C1 + chlorine, ClCl ⇌ OCCC1CC(SCCl)C1 + hydrogen chloride, Cl: chlorination of a saturated carbon | -117
CSC1CC(CCO)C1 + methane, C ⇌ ethanol, CCO + CSC1CC(C)C1: exchange of groups with methane | 12
CSC1CC(CCO)C1 + hydrogen, [H][H] ⇌ CSC(C)CCCCO: opening of the four-membered ring with hydrogen | -134
CSC1CC(CCO)C1 + chlorine, ClCl ⇌ CSC1(Cl)CC(CCO)C1 + hydrogen chloride, Cl: chlorination of a saturated carbon | -135
CSC1CC(CCO)C1 + methane, C ⇌ CCC1CC(SC)C1 + methanol, CO: exchange of groups with methane | 23
CSC1CC(CCO)C1 + hydrogen peroxide, OO ⇌ CS(=O)C1CC(CCO)C1 + water, O: oxidation of the sulfur atom with hydrogen peroxide | -226
CSC1CC(N(C)c2ccno2)CCC1C(N)=O + chlorine, ClCl ⇌ CSC1CC(N(C)c2cc(Cl)no2)CCC1C(N)=O + hydrogen chloride, Cl: chlorination of the aromatic ring | -112
CSC1CC(N(C)c2ccno2)CCC1C(N)=O + water, O ⇌ CSC1CC(N(C)c2ccno2)CCC1C(=O)O + ammonia, N: hydrolysis of the C(=O)-N bond | 8
CSC1CC(N(C)c2ccno2)CCC1C(N)=O + chlorine, ClCl ⇌ CSC1CC(N(C)c2oncc2Cl)CCC1C(N)=O + hydrogen chloride, Cl: chlorination of the aromatic ring | -89
CSC1CC(N(C)c2ccno2)CCC1C(N)=O + chlorine, ClCl ⇌ CSC1C(C(N)=O)CCC(N(C)c2ccno2)C1Cl + hydrogen chloride, Cl: chlorination of a saturated carbon | -119
CSC1CC(N(C)c2ccno2)CCC1C(N)=O + chlorine, ClCl ⇌ CSC1CC(Cl)(N(C)c2ccno2)CCC1C(N)=O + hydrogen chloride, Cl: chlorination of a saturated carbon | -129
CSC1CC(N(C)c2ccno2)CCC1C(N)=O + nitric acid, O[N+](=O)[O-] ⇌ CSC1CC(N(C)c2cc([N+](=O)[O-])no2)CCC1C(N)=O + water, O: nitration of the aromatic ring with nitric acid | -92
CSC1CC(N(C)c2ccno2)CCC1C(N)=O + methane, C ⇌ CSC1CC(N(C)c2ccno2)CCC1C + formamide, NC=O: exchange of groups with methane | 37
CSC1CC(N(C)c2ccno2)CCC1C(N)=O + nitric acid, O[N+](=O)[O-] ⇌ CSC1CC(N(C)c2oncc2[N+](=O)[O-])CCC1C(N)=O + water, O: nitration of the aromatic ring with nitric acid | -105